## Tautomers (computed, gas phase, 298.15 K, from a machine-learned potential, ±0.02 eV)

| tautomer A | tautomer B | ΔH (A to B) (eV) | ΔG (A to B) (eV) |
| --- | --- | --- | --- |
| CC(=O)Nc1ncc(C2CC2)cn1 | CC(O)=Nc1ncc(C2CC2)cn1 | 0.332 | 0.346 |
| CC(=O)Nc1ncc(C2CC2)cn1 | C=C(O)N=c1ncc(C2CC2)c[nH]1 | 1.480 | 1.493 |
| CC(=O)Nc1ncc(C2CC2)cn1 | CC(=O)N=c1ncc(C2CC2)c[nH]1 | 0.493 | 0.496 |
| CC(=O)Nc1ncc(C2CC2)cn1 | C=C(O)Nc1ncc(C2CC2)cn1 | 0.769 | 0.783 |
| [N-]=[N+]=NC(=O)Cc1ccccc1 | [N-]=[N+]=NC(O)=Cc1ccccc1 | 0.704 | 0.714 |
| COCC(=N)c1ccc(OC)cc1 | COC=C(N)c1ccc(OC)cc1 | 0.067 | 0.048 |
| NCCC(=O)C[N+](=O)[O-] | NCCC(O)=C[N+](=O)[O-] | 0.000 | 0.044 |
| NCCC(=O)C[N+](=O)[O-] | NCCC(O)=C=[N+]([O-])O | 1.859 | 1.904 |
| NCCC(=O)C[N+](=O)[O-] | NCCC(=O)C=[N+]([O-])O | 0.357 | 0.383 |
| NCCC(=O)C[N+](=O)[O-] | NCC=C(O)C=[N+]([O-])O | 0.570 | 0.612 |